Computed heats of reaction (isolated molecules, 298.15 K, ±3 kJ/mol)

| reaction | type | heat of reaction (kJ/mol) |
| --- | --- | --- |
| C#Cc1ccc2ccc(C#N)cc2n1 + ClCl → C#Cc1ccc2cc(Cl)c(C#N)cc2n1 + Cl | chlorination of the aromatic ring | -112.1 |
| CCCC(O)(C#N)S(C)(=O)=O + ClCl → CCC(Cl)C(O)(C#N)S(C)(=O)=O + Cl | chlorination of a saturated carbon | -110.7 |